Heats of reaction, computed (isolated molecules, 298.15 K, ±3 kJ/mol)

reaction: ΔH (kJ/mol) | ΔG (kJ/mol)
OCC(O)COc1ccccc1 + chlorine, ClCl → OC(Cl)C(O)COc1ccccc1 + hydrogen chloride, Cl: -138.7 | -133.8
CC(C)c1cccc2cc(Cl)[nH]c12 + nitric acid, O[N+](=O)[O-] → CC(C)c1c([N+](=O)[O-])ccc2cc(Cl)[nH]c12 + water, O: -116.7 | -110.2
CC(=O)NC(S(C)(=O)=O)S(=O)(=O)c1ccc(F)cn1 + chlorine, ClCl → CC(=O)NC(S(C)(=O)=O)S(=O)(=O)c1ncc(F)cc1Cl + hydrogen chloride, Cl: -97.0 | -93.3
COC(=O)C1CC(=O)N(NC(C)=O)C1 + chlorine, ClCl → COC(=O)C1CN(NC(C)=O)C(=O)C1Cl + hydrogen chloride, Cl: -108.5 | -106.3
CC(=O)CC(=O)OCC(C)(C)C + water, O → CC(C)(C)COC(=O)CC(C)(O)O: -39.8 | 12.1
O=C(Br)CCC(=O)C(F)(F)F + methylamine, CN → CN=C(CCC(=O)Br)C(F)(F)F + water, O: -17.1 | -10.1
CC(=O)c1cnc(C(F)(F)F)cn1 + chlorine, ClCl → O=C(CCl)c1cnc(C(F)(F)F)cn1 + hydrogen chloride, Cl: -100.1 | -96.1
C=CCNS(=O)(=O)CN + hydrogen chloride, Cl → NCS(=O)(=O)NCCCCl: -64.4 | -18.9